**Conformers, computed (isolated molecules, atoms numbered as in the SMILES, hydrogens last, ±0.004 eV)**

CS(=O)(=O)C(=O)CCc1ccccc1:

conformer: shape, relative energy (eV)
1: C1-S2-C5-O6 1°; S2-C5-C7-C8 166°; C5-C7-C8-C9 -71°; C7-C8-C9-C10 -74°, 0.000
2: C1-S2-C5-O6 -1°; S2-C5-C7-C8 176°; C5-C7-C8-C9 -179°; C7-C8-C9-C10 85°, 0.004
3: C1-S2-C5-O6 1°; S2-C5-C7-C8 -77°; C5-C7-C8-C9 -57°; C7-C8-C9-C10 -78°, 0.005
4: C1-S2-C5-O6 7°; S2-C5-C7-C8 -74°; C5-C7-C8-C9 -60°; C7-C8-C9-C10 -78°, 0.005
5: C1-S2-C5-O6 -3°; S2-C5-C7-C8 -96°; C5-C7-C8-C9 -180°; C7-C8-C9-C10 -89°, 0.018

OCC[C@H](Br)C1CC1:

1: H9-O1-C2-C3 172°; O1-C2-C3-C4 -60°; C2-C3-C4-Br5 -67°; C3-C4-C6-C7 -157°, 0.000
2: H9-O1-C2-C3 -71°; O1-C2-C3-C4 -60°; C2-C3-C4-Br5 -70°; C3-C4-C6-C7 -158°, 0.036
3: H9-O1-C2-C3 -59°; O1-C2-C3-C4 88°; C2-C3-C4-Br5 -61°; C3-C4-C6-C7 -89°, 0.046
4: H9-O1-C2-C3 62°; O1-C2-C3-C4 -78°; C2-C3-C4-Br5 -175°; C3-C4-C6-C7 -163°, 0.062
5: H9-O1-C2-C3 170°; O1-C2-C3-C4 -61°; C2-C3-C4-Br5 -66°; C3-C4-C6-C7 80°, 0.066

CC(C)(C)c1cccc(CC(F)F)c1:

1: C1-C2-C5-C6 -1°; C8-C9-C10-C11 -99°; C9-C10-C11-F12 -67°, 0.000
2: C1-C2-C5-C6 -59°; C8-C9-C10-C11 -100°; C9-C10-C11-F12 175°, 0.001
3: C1-C2-C5-C6 -118°; C8-C9-C10-C11 -81°; C9-C10-C11-F12 -176°, 0.007
4: C1-C2-C5-C6 0°; C8-C9-C10-C11 180°; C9-C10-C11-F12 -60°, 0.117
5: C1-C2-C5-C6 0°; C8-C9-C10-C11 0°; C9-C10-C11-F12 60°, 0.134

CCC[C@H](Br)c1ccc([N+](=O)[O-])cc1:

1: C1-C2-C3-C4 179°; C2-C3-C4-Br5 -176°; C3-C4-C6-C7 54°; C8-C9-N10-O11 179°, 0.000
2: C1-C2-C3-C4 -176°; C2-C3-C4-Br5 -65°; C3-C4-C6-C7 -122°; C8-C9-N10-O11 -1°, 0.009
3: C1-C2-C3-C4 60°; C2-C3-C4-Br5 -180°; C3-C4-C6-C7 -125°; C8-C9-N10-O11 179°, 0.013
4: C1-C2-C3-C4 -56°; C2-C3-C4-Br5 -59°; C3-C4-C6-C7 -118°; C8-C9-N10-O11 180°, 0.014
5: C1-C2-C3-C4 -176°; C2-C3-C4-Br5 66°; C3-C4-C6-C7 -96°; C8-C9-N10-O11 -1°, 0.049

CO[C@H]1C[C@H]1C#N:

1: C1-O2-C3-C4 -154°, 0.000
2: C1-O2-C3-C4 82°, 0.068

CO[C@H]1C[C@@H]1C#N:

1: C1-O2-C3-C4 -154°, 0.000
2: C1-O2-C3-C4 84°, 0.033